Conformers (calculated, gas phase, atoms numbered as in the SMILES, hydrogens last, machine-learned potential, ±0.1 kcal/mol):

**C[C@@H](CC(F)F)OC(=O)CC(C)(C)C**

conformer: shape | ΔE (kcal/mol)
1: C1-C2-C3-C4 177°; C2-C3-C4-F5 59°; C1-C2-O7-C8 82°; C2-O7-C8-O9 -2°; O7-C8-C10-C11 -102° | 0.00
2: C1-C2-C3-C4 -177°; C2-C3-C4-F5 63°; C1-C2-O7-C8 80°; C2-O7-C8-O9 1°; O7-C8-C10-C11 101° | 0.38
3: C1-C2-C3-C4 58°; C2-C3-C4-F5 -76°; C1-C2-O7-C8 152°; C2-O7-C8-O9 2°; O7-C8-C10-C11 100° | 1.70
4: C1-C2-C3-C4 -60°; C2-C3-C4-F5 -175°; C1-C2-O7-C8 80°; C2-O7-C8-O9 2°; O7-C8-C10-C11 101° | 1.82
5: C1-C2-C3-C4 -165°; C2-C3-C4-F5 -175°; C1-C2-O7-C8 141°; C2-O7-C8-O9 5°; O7-C8-C10-C11 -130° | 2.03

**C[C@@H](CC(F)F)OC(=O)CCN**

1: C1-C2-C3-C4 179°; C2-C3-C4-F5 168°; C1-C2-O7-C8 146°; C2-O7-C8-O9 -2°; O7-C8-C10-C11 179° | 0.00
2: C1-C2-C3-C4 -180°; C2-C3-C4-F5 61°; C1-C2-O7-C8 81°; C2-O7-C8-O9 0°; O7-C8-C10-C11 -173° | 0.23
3: C1-C2-C3-C4 -93°; C2-C3-C4-F5 178°; C1-C2-O7-C8 160°; C2-O7-C8-O9 1°; O7-C8-C10-C11 -173° | 0.67
4: C1-C2-C3-C4 -180°; C2-C3-C4-F5 61°; C1-C2-O7-C8 81°; C2-O7-C8-O9 0°; O7-C8-C10-C11 174° | 1.22
5: C1-C2-C3-C4 -179°; C2-C3-C4-F5 168°; C1-C2-O7-C8 146°; C2-O7-C8-O9 -3°; O7-C8-C10-C11 179° | 1.63